Electron affinities of radicals (computed, gas phase, 298.15 K, machine-learned potential, ±3 kJ/mol):

| radical | anion | electron affinity (kJ/mol) |
| --- | --- | --- |
| C=CC(SC=CB([O])O)c1ccc(Cl)cc1 | C=CC(SC=CB([O-])O)c1ccc(Cl)cc1 | 297.3 |